**Computed reaction energies (gas phase, 298.15 K, from a machine-learned potential, ±0.6 kcal/mol)**

| reaction | ΔH (kcal/mol) |
| --- | --- |
| methanol, CO + NC(N)C(=O)O → COC(=O)C(N)N + water, O | -3.8 |
| CC(N)N + methyl formate, COC=O → COC(=O)C(N)N + methane, C | -7.2 |
| NC(N)C(=O)OCCl + hydrogen chloride, Cl → COC(=O)C(N)N + chlorine, ClCl | 27.8 |
| COC(=O)C(N)(N)Cl + hydrogen chloride, Cl → COC(=O)C(N)N + chlorine, ClCl | 34.3 |
| CN(C)C(N)C(=O)O + methanol, CO → COC(=O)C(N)N(C)C + water, O | -5.2 |
| COC(=O)C(N)N(C)CCl + hydrogen chloride, Cl → COC(=O)C(N)N(C)C + chlorine, ClCl | 34.1 |
| COC(=O)C(N)(Cl)N(C)C + hydrogen chloride, Cl → COC(=O)C(N)N(C)C + chlorine, ClCl | 30.6 |
| CC(N)N(C)C + methyl formate, COC=O → COC(=O)C(N)N(C)C + methane, C | -7.7 |
| CC(=O)NC(N)C(=O)OCCl + hydrogen chloride, Cl → COC(=O)C(N)NC(C)=O + chlorine, ClCl | 28.5 |
| CC(=O)NC(N)C(=O)O + methanol, CO → COC(=O)C(N)NC(C)=O + water, O | -0.6 |
| ethane, CC + COC(=O)C(N)NC=O → COC(=O)C(N)NC(C)=O + methane, C | -7.4 |
| COC(=O)C(N)OCCl + hydrogen chloride, Cl → COC(=O)C(N)OC + chlorine, ClCl | 31.9 |
| COC(C)N + methyl formate, COC=O → COC(=O)C(N)OC + methane, C | -4.8 |
| methanol, CO + COC(N)C(=O)O → COC(=O)C(N)OC + water, O | -5.1 |
| methyl acetate, COC(C)=O + COCN → COC(=O)C(N)OC + methane, C | -1.5 |
| CC(=O)OC(N)C(=O)O + methanol, CO → COC(=O)C(N)OC(C)=O + water, O | -5.2 |
| COC(=O)C(N)(Cl)OC(C)=O + hydrogen chloride, Cl → COC(=O)C(N)OC(C)=O + chlorine, ClCl | 28.0 |
| CC(=O)OC(C)N + methyl formate, COC=O → COC(=O)C(N)OC(C)=O + methane, C | -3.7 |
| acetic acid, CC(=O)O + COC(=O)C(N)O → COC(=O)C(N)OC(C)=O + water, O | -1.1 |
| methyl acetate, COC(C)=O + NCS → COC(=O)C(N)S + methane, C | -3.1 |
| methanol, CO + NC(S)C(=O)O → COC(=O)C(N)S + water, O | -5.5 |
| COC(=O)C(N)(S)Cl + hydrogen chloride, Cl → COC(=O)C(N)S + chlorine, ClCl | 27.9 |
| NC(S)C(=O)OCCl + hydrogen chloride, Cl → COC(=O)C(N)S + chlorine, ClCl | 27.7 |
| COC(=O)C(N)(Cl)[N+](=O)[O-] + hydrogen chloride, Cl → COC(=O)C(N)[N+](=O)[O-] + chlorine, ClCl | 23.6 |
| methanol, CO + NC(C(=O)O)[N+](=O)[O-] → COC(=O)C(N)[N+](=O)[O-] + water, O | -6.1 |
| NC(C(=O)OCCl)[N+](=O)[O-] + hydrogen chloride, Cl → COC(=O)C(N)[N+](=O)[O-] + chlorine, ClCl | 26.5 |
| COC(=O)C(N)N + 2 water, O → COC(=O)C(N)[N+](=O)[O-] + 3 hydrogen, [H][H] | 106.5 |
| COC(=O)COC(=O)C(N)C(N)=O → COC(=O)COC(=O)C(N)C#N + water, O | 23.9 |
| acetonitrile, CC#N + COC(=O)COC(=O)CN → COC(=O)COC(=O)C(N)C#N + methane, C | 3.3 |
| COC(=O)COC(=O)C(N)(Cl)C#N + hydrogen chloride, Cl → COC(=O)COC(=O)C(N)C#N + chlorine, ClCl | 26.2 |
| CCOC(=O)C(N)C#N + methyl formate, COC=O → COC(=O)COC(=O)C(N)C#N + methane, C | -5.4 |
| COC(=O)CO + NC(C(=O)O)C(=O)O → COC(=O)COC(=O)C(N)C(=O)O + water, O | 2.1 |
| CNC(=O)C(N)C(=O)OCC(=O)OC + water, O → COC(=O)COC(=O)C(N)C(=O)O + methylamine, CN | 10.8 |
| COC(=O)COC(=O)C(N)C(=O)OC + water, O → COC(=O)COC(=O)C(N)C(=O)O + methanol, CO | 5.4 |
| COC(=O)COC(=O)C(N)(Cl)C(=O)O + hydrogen chloride, Cl → COC(=O)COC(=O)C(N)C(=O)O + chlorine, ClCl | 28.0 |
| CC(C)(C)C(N)C(=O)OCC(=O)O + methanol, CO → COC(=O)COC(=O)C(N)C(C)(C)C + water, O | -5.3 |
| CC(C)(C)C(N)C(=O)OCC(=O)OCCl + hydrogen chloride, Cl → COC(=O)COC(=O)C(N)C(C)(C)C + chlorine, ClCl | 26.9 |
| CC(C)(C)CN + COC(=O)COC(C)=O → COC(=O)COC(=O)C(N)C(C)(C)C + methane, C | -4.1 |
| COC(=O)C(Cl)OC(=O)C(N)C(C)(C)C + hydrogen chloride, Cl → COC(=O)COC(=O)C(N)C(C)(C)C + chlorine, ClCl | 24.3 |
| CC(C)CN + COC(=O)COC(C)=O → COC(=O)COC(=O)C(N)C(C)C + methane, C | -4.9 |
| CC(C)C(N)C(=O)O + COC(=O)CO → COC(=O)COC(=O)C(N)C(C)C + water, O | -1.7 |
| COC(=O)COC(=O)C(N)C(C)(C)Cl + hydrogen chloride, Cl → COC(=O)COC(=O)C(N)C(C)C + chlorine, ClCl | 32.4 |
| COC(=O)COC(=O)C(N)(Cl)C(C)C + hydrogen chloride, Cl → COC(=O)COC(=O)C(N)C(C)C + chlorine, ClCl | 30.8 |
| COC(=O)COC(=O)C(N)(Cl)C(F)(F)F + hydrogen chloride, Cl → COC(=O)COC(=O)C(N)C(F)(F)F + chlorine, ClCl | 26.9 |
| CC(F)(F)F + COC(=O)COC(=O)CN → COC(=O)COC(=O)C(N)C(F)(F)F + methane, C | 2.3 |
| COC(=O)CO + NC(C(=O)O)C(F)(F)F → COC(=O)COC(=O)C(N)C(F)(F)F + water, O | -1.5 |
| methanol, CO + NC(C(=O)OCC(=O)O)C(F)(F)F → COC(=O)COC(=O)C(N)C(F)(F)F + water, O | -5.4 |